# Vibrations, calculated (gas phase, harmonic)

## C=C[C@H](CC#N)C[C@H]([SiH3])C=C, C9H15NSi

Frequencies (harmonic, cm-1): 40, 48, 72, 77, 101, 131, 144, 154, 213, 259, 281, 294, 334, 360, 381, 450, 486, 595, 615, 637, 662, 716, 795, 834, 871, 914, 927, 928, 939, 945, 961, 962, 968, 1018, 1026, 1027, 1074, 1106, 1119, 1175, 1183, 1235, 1257, 1290, 1298, 1323, 1325, 1353, 1372, 1390, 1458, 1466, 1481, 1489, 1680, 1693, 2242, 2250, 2261, 2294, 3022, 3029, 3050, 3068, 3074, 3115, 3125, 3138, 3140, 3145, 3235, 3237
Zero-point energy: 558.4 kJ/mol
Entropy at 298.15 K (vibrations below 60 cm^-1 counted as 60): 489.5 J/(mol K)
Rotational constants (GHz): 1.091, 0.574, 0.525

## C=C[C@H](CC#N)C[C@@H]([SiH3])C=C, C9H15NSi

Frequencies (harmonic, cm-1): 31, 59, 75, 78, 82, 118, 135, 154, 209, 253, 292, 302, 326, 352, 372, 448, 474, 586, 618, 635, 672, 723, 799, 848, 855, 905, 926, 927, 940, 948, 962, 963, 974, 1022, 1028, 1045, 1057, 1099, 1116, 1150, 1207, 1249, 1252, 1277, 1309, 1324, 1330, 1353, 1371, 1389, 1458, 1467, 1477, 1491, 1680, 1694, 2240, 2246, 2259, 2295, 3010, 3033, 3049, 3060, 3067, 3110, 3121, 3136, 3143, 3145, 3236, 3237
Zero-point energy: 557.9 kJ/mol
Entropy at 298.15 K (vibrations below 60 cm^-1 counted as 60): 492.7 J/(mol K)
Rotational constants (GHz): 1.200, 0.580, 0.457